Relaxed molecules: computed positions (Å); atoms in the order of the SMILES, hydrogens last

CO[C@@H](c1ccccc1)C(C)(C)C

| atom | x (Å) | y (Å) | z (Å) |
| --- | --- | --- | --- |
| C1 | 1.577 | -2.408 | -0.047 |
| O2 | 1.511 | -1.085 | -0.534 |
| C3 | 0.189 | -0.580 | -0.557 |
| C4 | -0.327 | -0.328 | 0.844 |
| C5 | -1.662 | -0.569 | 1.159 |
| C6 | -2.149 | -0.324 | 2.438 |
| C7 | -1.296 | 0.156 | 3.426 |
| C8 | 0.042 | 0.386 | 3.125 |
| C9 | 0.523 | 0.145 | 1.843 |
| C10 | 0.177 | 0.656 | -1.479 |
| C11 | 0.615 | 0.212 | -2.874 |
| C12 | 1.127 | 1.737 | -0.969 |
| C13 | -1.239 | 1.221 | -1.561 |
| H14 | 0.989 | -3.083 | -0.678 |
| H15 | 1.209 | -2.478 | 0.979 |
| H16 | 2.621 | -2.708 | -0.077 |
| H17 | -0.469 | -1.331 | -1.023 |
| H18 | -2.328 | -0.953 | 0.396 |
| H19 | -3.189 | -0.518 | 2.665 |
| H20 | -1.668 | 0.339 | 4.424 |
| H21 | 0.713 | 0.749 | 3.890 |
| H22 | 1.569 | 0.305 | 1.613 |
| H23 | -0.056 | -0.556 | -3.265 |
| H24 | 1.625 | -0.192 | -2.856 |
| H25 | 0.592 | 1.060 | -3.560 |
| H26 | 0.807 | 2.124 | -0.001 |
| H27 | 1.143 | 2.570 | -1.673 |
| H28 | 2.140 | 1.350 | -0.872 |
| H29 | -1.576 | 1.607 | -0.599 |
| H30 | -1.265 | 2.038 | -2.283 |
| H31 | -1.949 | 0.461 | -1.892 |

Bonds of each atom but hydrogen, with their lengths:
C1: O2 1.411, H14 1.095, H15 1.092, H16 1.087
O2: C1 1.411, C3 1.415
C3: O2 1.415, C4 1.514, C10 1.542, H17 1.102
C4: C3 1.514, C5 1.393, C9 1.394
C5: C4 1.393, C6 1.390, H18 1.083
C6: C5 1.390, C7 1.391, H19 1.082
C7: C6 1.391, C8 1.391, H20 1.081
C8: C7 1.391, C9 1.390, H21 1.080
C9: C4 1.394, C8 1.390, H22 1.083
C10: C3 1.542, C11 1.528, C12 1.527, C13 1.527
C11: C10 1.528, H23 1.092, H24 1.088, H25 1.091
C12: C10 1.527, H26 1.091, H27 1.091, H28 1.089
C13: C10 1.527, H29 1.090, H30 1.091, H31 1.091

C3 [C@@H]: H17, C4, C10 clockwise seen from O2

CC(=O)C[C@@H]1CCC=C[C@H]1F

| atom | x (Å) | y (Å) | z (Å) |
| --- | --- | --- | --- |
| C1 | -0.252 | -2.628 | 2.602 |
| C2 | -0.510 | -1.860 | 1.331 |
| O3 | -1.084 | -2.360 | 0.388 |
| C4 | -0.024 | -0.427 | 1.310 |
| C5 | -0.238 | 0.283 | -0.015 |
| C6 | 0.708 | -0.202 | -1.109 |
| C7 | 0.339 | 0.411 | -2.455 |
| C8 | 0.058 | 1.879 | -2.338 |
| C9 | -0.112 | 2.499 | -1.170 |
| C10 | -0.055 | 1.779 | 0.139 |
| F11 | -1.067 | 2.284 | 0.966 |
| H12 | -0.728 | -2.123 | 3.441 |
| H13 | -0.641 | -3.638 | 2.510 |
| H14 | 0.818 | -2.659 | 2.809 |
| H15 | -0.546 | 0.102 | 2.113 |
| H16 | 1.036 | -0.419 | 1.587 |
| H17 | -1.267 | 0.112 | -0.342 |
| H18 | 1.730 | 0.090 | -0.845 |
| H19 | 0.680 | -1.289 | -1.166 |
| H20 | -0.546 | -0.090 | -2.860 |
| H21 | 1.137 | 0.246 | -3.181 |
| H22 | -0.014 | 2.453 | -3.254 |
| H23 | -0.305 | 3.562 | -1.123 |
| H24 | 0.882 | 1.996 | 0.662 |

Bonds of each atom but hydrogen, with their lengths:
C1: C2 1.507, H12 1.089, H13 1.086, H14 1.090
C2: C1 1.507, O3 1.212, C4 1.513
O3: C2 1.212
C4: C2 1.513, C5 1.518, H15 1.094, H16 1.096
C5: C4 1.518, C6 1.525, C10 1.515, H17 1.093
C6: C5 1.525, C7 1.524, H18 1.095, H19 1.089
C7: C6 1.524, C8 1.499, H20 1.095, H21 1.091
C8: C7 1.499, C9 1.333, H22 1.083
C9: C8 1.333, C10 1.495, H23 1.081
C10: C5 1.515, C9 1.495, F11 1.401, H24 1.095
F11: C10 1.401

CC(=O)Nc1cc(O)no1

| atom | x (Å) | y (Å) | z (Å) |
| --- | --- | --- | --- |
| C1 | -1.762 | 1.356 | 2.170 |
| C2 | -0.749 | 0.485 | 1.476 |
| O3 | -0.072 | -0.335 | 2.055 |
| N4 | -0.655 | 0.677 | 0.114 |
| C5 | 0.190 | -0.036 | -0.704 |
| C6 | 1.100 | -1.019 | -0.501 |
| C7 | 1.572 | -1.246 | -1.819 |
| O8 | 2.507 | -2.147 | -2.146 |
| N9 | 1.013 | -0.487 | -2.724 |
| O10 | 0.104 | 0.308 | -1.997 |
| H11 | -1.304 | 1.771 | 3.063 |
| H12 | -2.597 | 0.731 | 2.480 |
| H13 | -2.136 | 2.161 | 1.543 |
| H14 | -1.230 | 1.369 | -0.333 |
| H15 | 1.380 | -1.491 | 0.418 |
| H16 | 2.643 | -2.096 | -3.097 |

Bonds of each atom but hydrogen, with their lengths:
C1: C2 1.505, H11 1.086, H12 1.088, H13 1.087
C2: C1 1.505, O3 1.211, N4 1.379
O3: C2 1.211
N4: C2 1.379, C5 1.375, H14 1.005
C5: N4 1.375, C6 1.355, O10 1.341
C6: C5 1.355, C7 1.418, H15 1.070
C7: C6 1.418, O8 1.339, N9 1.307
O8: C7 1.339, H16 0.962
N9: C7 1.307, O10 1.410
O10: C5 1.341, N9 1.410

CC(=O)C/C=C/C(O)O

| atom | x (Å) | y (Å) | z (Å) |
| --- | --- | --- | --- |
| C1 | 1.182 | -2.612 | -1.915 |
| C2 | 0.925 | -1.750 | -0.707 |
| O3 | 0.807 | -2.218 | 0.403 |
| C4 | 0.829 | -0.256 | -0.963 |
| C5 | 0.382 | 0.511 | 0.237 |
| C6 | -0.691 | 1.297 | 0.252 |
| C7 | -1.154 | 2.040 | 1.469 |
| O8 | -0.611 | 1.554 | 2.663 |
| O9 | -2.562 | 1.954 | 1.464 |
| H10 | 1.382 | -3.632 | -1.605 |
| H11 | 0.306 | -2.594 | -2.565 |
| H12 | 2.021 | -2.221 | -2.491 |
| H13 | 1.826 | 0.066 | -1.281 |
| H14 | 0.169 | -0.083 | -1.815 |
| H15 | 0.970 | 0.391 | 1.138 |
| H16 | -1.299 | 1.433 | -0.634 |
| H17 | -0.842 | 3.087 | 1.433 |
| H18 | -0.767 | 0.605 | 2.682 |
| H19 | -2.874 | 2.429 | 2.238 |

Bonds of each atom but hydrogen, with their lengths:
C1: C2 1.506, H10 1.085, H11 1.091, H12 1.090
C2: C1 1.506, O3 1.210, C4 1.519
O3: C2 1.210
C4: C2 1.519, C5 1.493, H13 1.095, H14 1.092
C5: C4 1.493, C6 1.330, H15 1.083
C6: C5 1.330, C7 1.499, H16 1.083
C7: C6 1.499, O8 1.399, O9 1.411, H17 1.093
O8: C7 1.399, H18 0.962
O9: C7 1.411, H19 0.960

C5=C6 E: C4 and C7 on opposite sides